# Reaction energies (computed, gas phase, 298.15 K, from a machine-learned potential, ±2 kJ/mol)

| reaction | ΔH (kJ/mol) |
| --- | --- |
| CN=C(C)C=CCS + water (O) -> CC(=O)C=CCS + methylamine (CN) | 4 |
| CC(=O)C(O)CC[N+](=O)[O-] -> CC(=O)C=CC[N+](=O)[O-] + water (O) | 56 |
| CC(O)(O)CC=CBr -> CC(=O)CC=CBr + water (O) | 27 |
| CC(O)(C#N)CC=CC=O -> CC(=O)CC=CC=O + hydrogen cyanide (C#N) | 43 |